Relaxed molecules: computed positions (nm); atoms in no particular order

atom,x (nm),y (nm),z (nm)
C1,0.1945,-0.4026,0.1293
H2,0.1126,0.0002,0.0781
H3,-0.3651,0.2296,0.1685
C4,-0.2268,0.3364,0.0438
C5,-0.0728,0.1026,0.0509
H6,0.3195,-0.2395,-0.1174
H7,0.0835,-0.2626,-0.1949
C8,0.2165,-0.3156,0.0487
H9,0.2718,-0.1190,-0.0002
H10,0.1763,-0.4790,0.2006
H11,0.0649,0.2091,-0.0740
C12,0.1145,-0.1813,-0.1304
C13,-0.0291,0.2143,-0.0208
H14,-0.2291,0.0238,0.1745
N15,0.1025,-0.0447,-0.1833
C16,-0.1056,0.3302,-0.0243
H17,-0.2859,0.4268,0.0415
C18,0.0068,-0.0925,-0.0818
C19,0.2390,-0.2100,-0.0500
H20,-0.0703,0.4160,-0.0798
H21,0.0600,-0.0460,-0.2753
C22,0.0095,-0.0236,0.0521
C23,-0.2712,0.2258,0.1151
C24,-0.1945,0.1096,0.1184
H25,-0.0285,-0.0920,0.1282
H26,-0.0929,-0.1162,-0.1174

Bonds of each atom but hydrogen, with their lengths:
C1: C8 0.1206, H10 0.1061
C4: C16 0.1392, H17 0.1080, C23 0.1389
C5: C13 0.1397, C22 0.1507, C24 0.1393
C8: C1 0.1206, C19 0.1463
C12: H7 0.1083, N15 0.1470, C18 0.1478, C19 0.1510
C13: C5 0.1397, H11 0.1081, C16 0.1389
N15: C12 0.1470, C18 0.1475, H21 0.1014
C16: C4 0.1392, C13 0.1389, H20 0.1081
C18: C12 0.1478, N15 0.1475, C22 0.1506, H26 0.1085
C19: H6 0.1091, C8 0.1463, H9 0.1088, C12 0.1510
C22: H2 0.1090, C5 0.1507, C18 0.1506, H25 0.1092
C23: H3 0.1081, C4 0.1389, C24 0.1393
C24: C5 0.1393, H14 0.1082, C23 0.1393

Triple bond: C1#C8
Aromatic bonds: C4:C16, C4:C23, C5:C13, C5:C24, C13:C16, C23:C24

SMILES: C#CC[C@@H]1N[C@@H]1Cc1ccccc1

Atoms in the order of the SMILES: C1, C8, C19, C12, N15, C18, C22, C5, C24, C23, C4, C16, C13

---

atom,x (nm),y (nm),z (nm)
H1,0.1544,-0.0048,0.0490
C2,-0.1799,0.0224,0.2408
C3,-0.1163,0.0422,0.0076
C4,-0.2242,-0.1079,0.2176
N5,-0.3236,-0.2470,0.4125
H6,0.2160,-0.1977,-0.2697
H7,0.3462,0.1672,-0.0899
H8,-0.0566,0.2285,-0.0759
H9,0.3748,0.0754,0.0408
N10,0.2076,-0.1169,-0.2107
O11,-0.0021,-0.0810,-0.2860
C12,-0.0552,0.1231,-0.1041
N13,0.3197,0.0811,-0.0436
H14,-0.0933,0.1973,0.1541
H15,0.2873,-0.0776,-0.1625
H16,-0.1142,0.1114,-0.1948
C17,-0.1622,-0.0880,-0.0145
H18,0.1491,0.1707,0.0496
C19,0.1767,0.0836,-0.0107
C20,-0.1267,0.0960,0.1360
H21,-0.1557,-0.1300,-0.1138
C22,-0.2792,-0.1850,0.3254
C23,-0.2155,-0.1627,0.0895
C24,0.0930,-0.0461,-0.2178
C25,0.0897,0.0838,-0.1365
H26,-0.2510,-0.2633,0.0721
H27,0.1291,0.1606,-0.2042
H28,-0.1879,0.0648,0.3398

Bonds of each atom but hydrogen, with their lengths:
C2: C4 0.1396, C20 0.1387, H28 0.1080
C3: C12 0.1508, C17 0.1398, C20 0.1396
C4: C2 0.1396, C22 0.1435, C23 0.1396
N5: C22 0.1158
N10: H6 0.1004, H15 0.1011, C24 0.1349
O11: C24 0.1221
C12: C3 0.1508, H8 0.1091, H16 0.1088, C25 0.1536
N13: H7 0.1013, H9 0.1010, C19 0.1468
C17: C3 0.1398, H21 0.1080, C23 0.1387
C19: H1 0.1090, N13 0.1468, H18 0.1095, C25 0.1530
C20: C2 0.1387, C3 0.1396, H14 0.1082
C22: C4 0.1435, N5 0.1158
C23: C4 0.1396, C17 0.1387, H26 0.1081
C24: N10 0.1349, O11 0.1221, C25 0.1533
C25: C12 0.1536, C19 0.1530, C24 0.1533, H27 0.1097

Double bond: O11=C24
Triple bond: N5#C22
Aromatic bonds: C2:C4, C2:C20, C3:C17, C3:C20, C4:C23, C17:C23

C25 [C@@H]: H27, C19, C24 clockwise seen from C12

SMILES: N#Cc1ccc(C[C@@H](CN)C(N)=O)cc1

Atoms in the order of the SMILES: N5, C22, C4, C2, C20, C3, C12, C25, C19, N13, C24, N10, O11, C17, C23